Bonds broken and formed (calculated, isolated molecules, 298.15 K, bond dissociation enthalpies in kJ/mol, from a machine-learned potential, ±2 kJ/mol):

C=CSC(C=C)B(O)O + methane, C → CB(O)O + C=CCSC=C
Broken: B-C in C=CSC(C=C)B(O)O 356.7, C-H in methane, C 438.0
Formed: B-C in CB(O)O 440.7, C-H in C=CCSC=C 344.3
ΔH = 794.7 - 785.0 = 9.7 kJ/mol